A relaxed molecule, calculated positions (Å). Atoms in the order of the SMILES, hydrogens last

atom  x (Å)   y (Å)   z (Å)
C1    -2.586  0.427   -0.295
Si2   -1.656  0.942   -1.831
C3    -2.256  -0.039  -3.302
C4    -1.918  2.763   -2.154
C5    0.162   0.620   -1.581
C6    0.694   0.104   -0.454
C7    2.111   -0.145  -0.277
C8    2.699   -0.662  0.823
C9    2.022   -1.069  2.038
C10   2.664   -1.560  3.108
C11   1.969   -1.948  4.362
F12   2.207   -3.291  4.646
H13   -2.462  -0.637  -0.088
H14   -2.252  0.985   0.581
H15   -3.653  0.618   -0.420
H16   -1.729  0.253   -4.212
H17   -3.322  0.124   -3.470
H18   -2.098  -1.108  -3.154
H19   -1.582  3.363   -1.307
H20   -2.973  2.982   -2.324
H21   -1.363  3.090   -3.035
H22   0.861   0.855   -2.383
H23   0.036   -0.145  0.370
H24   2.744   0.111   -1.119
H25   3.775   -0.794  0.815
H26   0.943   -0.969  2.086
H27   3.742   -1.681  3.088
H28   2.333   -1.378  5.217
H29   0.892   -1.813  4.271

Bonds of each atom but hydrogen, with their lengths:
C1: Si2 1.868, H13 1.091, H14 1.091, H15 1.091
Si2: C1 1.868, C3 1.867, C4 1.868, C5 1.863
C3: Si2 1.867, H16 1.091, H17 1.091, H18 1.091
C4: Si2 1.868, H19 1.091, H20 1.091, H21 1.091
C5: Si2 1.863, C6 1.349, H22 1.090
C6: C5 1.349, C7 1.450, H23 1.083
C7: C6 1.450, C8 1.350, H24 1.084
C8: C7 1.350, C9 1.449, H25 1.084
C9: C8 1.449, C10 1.341, H26 1.085
C10: C9 1.341, C11 1.485, H27 1.085
C11: C10 1.485, F12 1.393, H28 1.090, H29 1.089
F12: C11 1.393

Double bonds: C5=C6, C7=C8, C9=C10

SMILES: C[Si](C)(C)/C=C/C=C\C=C\CF